Reaction thermochemistry (calculated, gas phase, 298.15 K, ±3 kJ/mol):

reaction	heat of reaction (kJ/mol)	ΔG (kJ/mol)
C=CC1CCCC(C(C)(C)C)N1 + C → C=CC1CCCC(C)N1 + CC(C)C	11	2
C=CC1CCCC(C(C)(C)C)N1 + Cl → CC(C)(C)C1CCCC(CCCl)N1	-61	-15
C=CC1CCCC(C(C)(C)C)N1 + Br → CC(Br)C1CCCC(C(C)(C)C)N1	-86	-39
C=CC1CCCC(C(C)(C)C)N1 + ClCl → C=CC1NC(C(C)(C)C)CCC1Cl + Cl	-130	-126
C=CC1CCCC(C(C)(C)C)N1 + Cl → CC(Cl)C1CCCC(C(C)(C)C)N1	-75	-28
C=CC1CCCC(C(C)(C)C)N1 + ClCl → C=CC1CC(Cl)CC(C(C)(C)C)N1 + Cl	-135	-133
C=CC1CCCC(C(C)(C)C)N1 + Br → CC(C)(C)C1CCCC(CCBr)N1	-74	-26
C=CC1CCCC(C(C)(C)C)N1 + [H][H] → CCC1CCCC(C(C)(C)C)N1	-127	-90
C=CC1CCCC(C(C)=O)N1 + Br → CC(=O)C1CCCC(C(C)Br)N1	-83	-36
C=CC1CCCC(C(C)=O)N1 + CO → C=CC1CCCC(C(C)(O)OC)N1	-33	23
C=CC1CCCC(C(C)=O)N1 + O → C=CC1CCCC(C(C)(O)O)N1	-36	16
C=CC1CCCC(C(C)=O)N1 + C#N → C=CC1CCCC(C(C)(O)C#N)N1	-60	-10
C=CC1CCCC(C(C)=O)N1 + ClCl → C=CC1CCCC(Cl)(C(C)=O)N1 + Cl	-154	-151
C=CC1CCCC(C(C)=O)N1 + O → CC(=O)C1CCCC(CCO)N1	-35	14
C=CC1CCCC(C(C)=O)N1 + ClCl → C=CC1CC(Cl)CC(C(C)=O)N1 + Cl	-132	-130
C=CC1CCCC(C(C)=O)N1 + CN → C=CC1CCCC(C(C)=NC)N1 + O	3	7
C=CC1CCCC(C(C)C)N1 + ClCl → C=CC1CCC(Cl)C(C(C)C)N1 + Cl	-133	-128
C=CC1CCCC(C(C)C)N1 + C → C=CC1CCCC(C)N1 + CCC	12	4
C=CC1CCCC(C(C)C)N1 + BrBr → CC(C)C1CCCC(C(Br)CBr)N1	-122	-72
C=CC1CCCC(C(C)C)N1 + Cl → CC(C)C1CCCC(CCCl)N1	-64	-17
C=CC1CCCC(C(C)C)N1 + O → CC(C)C1CCCC(CCO)N1	-47	3
C=CC1CCCC(C(C)C)N1 + C=CC=C → CC(C)C1CCCC(C2CC=CCC2)N1	-161	-98
C=CC1CCCC(C(C)C)N1 + Cl → CC(C)C1CCCC(C(C)Cl)N1	-76	-30
C=CC1CCCC(C(C)C)N1 + O → CC(C)C1CCCC(C(C)O)N1	-59	-9